**Computed reaction enthalpies from bond strengths (gas phase, 298.15 K, bond dissociation enthalpies in kJ/mol, ±2 kJ/mol)**

CC(=O)OCC(C)(C)O + hydrogen sulfide, S -> CC(C)(O)CS + acetic acid, CC(=O)O: ΔH -20 kJ/mol
  broken: C-O in CC(=O)OCC(C)(C)O 380, S-H in hydrogen sulfide, S 380
  formed: C-S in CC(C)(O)CS 323, O-H in acetic acid, CC(=O)O 457

CC(C)(Br)CC#N + chlorine, ClCl -> chloromethane, CCl + CC(Cl)(Br)CC#N: ΔH -62 kJ/mol
  broken: C-C in CC(C)(Br)CC#N 377, Cl-Cl in chlorine, ClCl 242
  formed: C-Cl in chloromethane, CCl 350, C-Cl in CC(Cl)(Br)CC#N 331

CC(C)(Br)CC(=O)O + hydrogen chloride, Cl -> CC(C)(Br)CCl + formic acid, O=CO: ΔH 47 kJ/mol
  broken: C-C in CC(C)(Br)CC(=O)O 374, Cl-H in hydrogen chloride, Cl 431
  formed: C-Cl in CC(C)(Br)CCl 346, C-H in formic acid, O=CO 412

CC(C)(Br)CC=O + hydrogen bromide, Br -> bromine, BrBr + CC(C)CC=O: ΔH 59 kJ/mol
  broken: Br-C in CC(C)(Br)CC=O 290, Br-H in hydrogen bromide, Br 365
  formed: Br-Br in bromine, BrBr 192, C-H in CC(C)CC=O 404